**Bond dissociation enthalpy by substituent (computed, isolated molecules, 298.15 K, ±2 kJ/mol)**

substituent: molecule | product | bond dissociation enthalpy (kJ/mol)
tert-butyl: CC(C)(C)C(N)C(=O)NCC=O | CC(C)(C)C(N)C([NH])=O + [CH2]C=O | 378.0
cyclopropyl: NC(C(=O)NCC=O)C1CC1 | [NH]C(=O)C(N)C1CC1 + [CH2]C=O | 383.0
cyano: N#CC(N)C(=O)NCC=O | N#CC(N)C([NH])=O + [CH2]C=O | 384.9
amino: NC(N)C(=O)NCC=O | [NH]C(=O)C(N)N + [CH2]C=O | 387.2
dimethylphosphino: CP(C)C(N)C(=O)NCC=O | CP(C)C(N)C([NH])=O + [CH2]C=O | 387.7